**Conformers of COC(=O)CCc1ncc(CC[C@@H]2CO2)n1CN, calculated (isolated molecules, atoms numbered as in the SMILES, hydrogens last, ±0.1 kcal/mol)**

conformer: shape, energy above the lowest (kcal/mol)
1: C1-O2-C3-O4 0°; O2-C3-C5-C6 -167°; C3-C5-C6-C7 68°; C5-C6-C7-N8 42°; C9-C10-C11-C12 83°; hydrogen bond N18-H···O4 2.17 Å, 0.00
2: C1-O2-C3-O4 2°; O2-C3-C5-C6 146°; C3-C5-C6-C7 -67°; C5-C6-C7-N8 -69°; C9-C10-C11-C12 103°, 3.11
3: C1-O2-C3-O4 0°; O2-C3-C5-C6 169°; C3-C5-C6-C7 -69°; C5-C6-C7-N8 -58°; C9-C10-C11-C12 -109°, 3.59
4: C1-O2-C3-O4 0°; O2-C3-C5-C6 -165°; C3-C5-C6-C7 68°; C5-C6-C7-N8 62°; C9-C10-C11-C12 5°, 5.05
5: C1-O2-C3-O4 -7°; O2-C3-C5-C6 -74°; C3-C5-C6-C7 -45°; C5-C6-C7-N8 99°; C9-C10-C11-C12 -32°, 5.07